Calculated positions (bohr), a relaxed molecule. Atoms in no particular order

atom,x (bohr),y (bohr),z (bohr)
O1,-1.907,0.453,-0.650
H2,-4.918,2.817,-3.026
C3,-2.821,-0.063,5.901
H4,-7.251,-1.059,1.857
C5,-5.616,-2.026,2.658
H6,3.756,-3.061,-5.493
C7,-5.651,3.889,-1.454
C8,0.975,-2.227,-2.691
C9,7.511,-0.961,-3.700
H10,-0.503,-3.187,-3.723
H11,-6.239,-3.222,4.211
C12,-3.680,-0.158,3.533
O13,5.238,-1.002,-2.490
C14,3.265,-2.195,-3.716
C15,9.418,0.422,-2.136
H16,-1.137,2.743,2.397
C17,-2.728,1.696,1.569
O18,7.878,-1.910,-5.725
H19,-7.121,5.261,-1.812
H20,1.821,0.124,0.486
H21,-3.532,-1.327,7.342
H22,11.235,0.374,-3.079
C23,-4.761,3.547,0.872
H24,9.554,-0.448,-0.277
C25,0.276,-1.044,-0.236
H26,-1.398,1.295,6.456
H27,8.808,2.367,-1.871
H28,-0.125,-2.502,1.179
H29,-5.502,4.627,2.445
H30,-4.844,-3.220,1.167

Bonds of each atom but hydrogen, with their lengths:
O1: C17 2.673, C25 2.679
C3: C12 2.521, H21 2.044, H26 2.044
C5: H4 2.062, H11 2.057, C12 2.829, H30 2.060
C7: H2 2.039, H19 2.042, C23 2.514
C8: H10 2.042, C14 2.509, C25 2.813
C9: O13 2.575, C15 2.828, O18 2.266
C12: C3 2.521, C5 2.829, C17 2.864
O13: C9 2.575, C14 2.611
C14: H6 2.037, C8 2.509, O13 2.611
C15: C9 2.828, H22 2.048, H24 2.057, H27 2.056
C17: O1 2.673, C12 2.864, H16 2.077, C23 2.836
O18: C9 2.266
C23: C7 2.514, C17 2.836, H29 2.047
C25: O1 2.679, C8 2.813, H20 2.067, H28 2.071

Double bonds: C3=C12, C7=C23, C8=C14, C9=O18

SMILES: C=C[C@H](OC/C=C\OC(C)=O)C(=C)C

Atoms in the order of the SMILES: C7, C23, C17, O1, C25, C8, C14, O13, C9, C15, O18, C12, C3, C5